**Bonds broken and formed, calculated (isolated molecules, 298.15 K, bond dissociation enthalpies in kJ/mol, ±1.9 kJ/mol)**

O=C(O)OCCCl + Cl -> ClCCl + COC(=O)O: ΔH 50.6 kJ/mol
  broken: C-C in O=C(O)OCCCl 368.3, Cl-H in Cl 431.1
  formed: C-Cl in ClCCl 329.8, C-H in COC(=O)O 419.0